**Acidities (calculated, isolated molecules, 298.15 K, ±2 kJ/mol)**

NCc1ccc2cccc(O)c2c1:

ion formed: atom; deprotonation enthalpy (kJ/mol)
NCc1ccc2cccc([O-])c2c1: O; 1426.0
[NH-]Cc1ccc2cccc(O)c2c1: N; 1610.6

NCc1ccc2cccc(S)c2c1:

NCc1ccc2cccc([S-])c2c1: S; 1397.0
[NH-]Cc1ccc2cccc(S)c2c1: N; 1606.1

NCc1ccc2cccc([N+](=O)[O-])c2c1:

[NH-]Cc1ccc2cccc([N+](=O)[O-])c2c1: N; 1580.3

NCc1ccc2ccccc2c1:

[NH-]Cc1ccc2ccccc2c1: N; 1618.7

NCc1cccc2ccc(-c3ccccc3)cc12:

[NH-]Cc1cccc2ccc(-c3ccccc3)cc12: N; 1615.5

NCc1cccc2ccc(Br)cc12:

[NH-]Cc1cccc2ccc(Br)cc12: N; 1607.5